Conformers, calculated (isolated molecules, atoms numbered as in the SMILES, hydrogens last, ±0.4 kJ/mol)

CC(=O)[C@@H]1N[C@H]1N:

conformer: shape, energy above the lowest (kJ/mol)
1: C1-C2-C4-N5 -166°; N5-C6-N7-H14 -91°; hydrogen bond N5-H···O3 2.28 Å, 0.0
2: C1-C2-C4-N5 -165°; N5-C6-N7-H14 148°, 1.8
3: C1-C2-C4-N5 15°; N5-C6-N7-H14 -95°, 11.6
4: C1-C2-C4-N5 -55°; N5-C6-N7-H14 -95°, 23.0

CC(=O)[C@@H]1N[C@@H]1[N+](=O)[O-]:

1: C1-C2-C4-N5 -178°; N5-C6-N7-O8 12°, 0.0
2: C1-C2-C4-N5 -33°; N5-C6-N7-O8 159°, 7.3
3: C1-C2-C4-N5 -167°; N5-C6-N7-O8 43°, 22.9

CC(=O)[C@@H]1N[C@H]1[N+](=O)[O-]:

1: C1-C2-C4-N5 -165°; N5-C6-N7-O8 -143°, 0.0
2: C1-C2-C4-N5 -135°; N5-C6-N7-O8 19°, 8.0

CC(=O)[C@@H]1N[C@H]1c1ccccc1:

1: C1-C2-C4-N5 -166°; N5-C6-C7-C8 -169°; hydrogen bond N5-H···O3 2.28 Å, 0.0
2: C1-C2-C4-N5 14°; N5-C6-C7-C8 -68°, 18.7
3: C1-C2-C4-N5 22°; N5-C6-C7-C8 118°, 19.1

CC(=O)C[C@@H]1N[C@@H]1B(O)O:

1: C1-C2-C4-C5 92°; C2-C4-C5-N6 -79°; N6-C7-B8-O9 0°; C7-B8-O9-H19 4°; C7-B8-O10-H20 -180°; hydrogen bond O9-H···N6 2.21 Å, 0.0
2: C1-C2-C4-C5 -98°; C2-C4-C5-N6 163°; N6-C7-B8-O9 -1°; C7-B8-O9-H19 4°; C7-B8-O10-H20 -179°; hydrogen bond O9-H···N6 2.20 Å, 0.6
3: C1-C2-C4-C5 92°; C2-C4-C5-N6 -79°; N6-C7-B8-O9 2°; C7-B8-O9-H19 4°; C7-B8-O10-H20 1°; hydrogen bond O9-H···N6 2.21 Å, 9.4
4: C1-C2-C4-C5 177°; C2-C4-C5-N6 140°; N6-C7-B8-O9 -26°; C7-B8-O9-H19 -180°; C7-B8-O10-H20 3°, 16.9

CC(=O)C[C@@H]1N[C@@H]1C(C)(C)C:

1: C1-C2-C4-C5 -172°; C2-C4-C5-N6 149°; N6-C7-C8-C9 74°, 0.0
2: C1-C2-C4-C5 50°; C2-C4-C5-N6 149°; N6-C7-C8-C9 -44°, 12.2
3: C1-C2-C4-C5 -177°; C2-C4-C5-N6 153°; N6-C7-C8-C9 70°, 12.9
4: C1-C2-C4-C5 -63°; C2-C4-C5-N6 -51°; N6-C7-C8-C9 -141°, 16.0
5: C1-C2-C4-C5 -173°; C2-C4-C5-N6 170°; N6-C7-C8-C9 -138°, 16.7